# Enthalpies of isomers, calculated (gas phase, 298.15 K)

## C8H16BrO2P (±0.9 kJ/mol)

isomer,enthalpy above the lowest of these (kJ/mol)
OCCC[P@](CBr)[C@H]1CCOC1,0.0
OCCC[P@](CBr)[C@@H]1CCOC1,5.0

## C10H14O2 (±0.9 kJ/mol)

isomer,enthalpy above the lowest of these (kJ/mol)
CC(=O)O/C=C\C=C\C1CCC1,0.0
CC(=O)O/C=C/C=C/C1CCC1,0.8
CC(=O)O/C=C\C=C/C1CCC1,5.3
CC(=O)O/C=C/C=C\C1CCC1,5.7

## C15H20N2O3 (±1.3 kJ/mol)

isomer,enthalpy above the lowest of these (kJ/mol)
Cc1ccc(/C=C(\[C@H]2CNCO2)[N+](=O)[O-])cc1C(C)C,0.0
Cc1ccc(/C=C(/[C@H]2CNCO2)[N+](=O)[O-])cc1C(C)C,9.7

## C14H21F3N2O3 (±1.3 kJ/mol)

isomer,enthalpy above the lowest of these (kJ/mol)
CC(=O)N[C@@]1(C(F)F)[C@H](F)[C@H](C(C)(C)C)[C@@H]2O[C@@]21NC(C)=O,0.0
CC(=O)N[C@]12O[C@H]1[C@H](C(C)(C)C)[C@H](F)[C@]2(NC(C)=O)C(F)F,17.6

## C11H17N3O2 (±3 kJ/mol)

isomer,enthalpy above the lowest of these (kJ/mol)
CCO[C@H]1C[C@H](Cc2ncccn2)OCN1,0.0
O=C(NCCc1cnon1)C1CCCCC1,69.8
CC(C)O/N=C/c1nc(CN)ccc1CO,102.0
CC1(C)C[C@H]([N+](=O)[O-])CCCc2[nH]cnc21,142.3
Cc1cc([N+](=O)[O-])ccc1NNC(C)(C)C,233.9
C#C[C@H]1[C@H](NC(C)=O)C[C@@H]1N(N)COC=C,308.4

## C12H15NS (±1 kJ/mol)

isomer,enthalpy above the lowest of these (kJ/mol)
CS/C=C\[C@H]1C[C@@H]1c1ccc(N)cc1,0.0
CS/C=C\[C@H]1C[C@H]1c1ccc(N)cc1,0.5
CS/C=C/[C@H]1C[C@@H]1c1ccc(N)cc1,1.6
CS/C=C/[C@H]1C[C@H]1c1ccc(N)cc1,2.0

## C13H12O4 (±1.1 kJ/mol)

isomer,enthalpy above the lowest of these (kJ/mol)
C=C/C=C(\C(=O)O)C(=O)c1ccc(OC)cc1,0.0
C=C/C=C(/C(=O)O)C(=O)c1ccc(OC)cc1,3.8

## C4H7NO2S (±1.5 kJ/mol)

isomer,enthalpy above the lowest of these (kJ/mol)
CC(=O)C/C(S)=N/O,0.0
C=NOC(=O)CSC,29.7